**Bond lengths and angles, computed (isolated molecules, atoms numbered as in the SMILES, hydrogens last)**

**Cc1ccc([C@@H]2COC2=O)cc1**

{"bond": "C1-C2", "length_angstrom": 1.502}
{"bond": "C2:C3", "length_angstrom": 1.396}
{"bond": "C3:C4", "length_angstrom": 1.387}
{"bond": "C4:C5", "length_angstrom": 1.395}
{"bond": "C5-C6", "length_angstrom": 1.497}
{"bond": "C6-C7", "length_angstrom": 1.536}
{"bond": "C7-O8", "length_angstrom": 1.464}
{"bond": "O8-C9", "length_angstrom": 1.369}
{"bond": "C9=O10", "length_angstrom": 1.185}
{"bond": "C5:C11", "length_angstrom": 1.391}
{"bond": "C11:C12", "length_angstrom": 1.391}
{"bond": "C12:C2", "length_angstrom": 1.392}
{"bond": "C9-C6", "length_angstrom": 1.532}
{"bond": "C1-H13", "length_angstrom": 1.091}
{"bond": "C1-H14", "length_angstrom": 1.088}
{"bond": "C1-H15", "length_angstrom": 1.088}
{"bond": "C3-H16", "length_angstrom": 1.082}
{"bond": "C4-H17", "length_angstrom": 1.084}
{"bond": "C6-H18", "length_angstrom": 1.088}
{"bond": "C7-H19", "length_angstrom": 1.086}
{"bond": "C7-H20", "length_angstrom": 1.086}
{"bond": "C11-H21", "length_angstrom": 1.082}
{"bond": "C12-H22", "length_angstrom": 1.082}

{"angle": "C1-C2-C3", "value_degrees": 120.9}
{"angle": "C1-C2-C12", "value_degrees": 121.0}
{"angle": "C3-C2-C12", "value_degrees": 118.1}
{"angle": "C2-C3-C4", "value_degrees": 121.0}
{"angle": "C3-C4-C5", "value_degrees": 120.6}
{"angle": "C4-C5-C6", "value_degrees": 120.6}
{"angle": "C4-C5-C11", "value_degrees": 118.6}
{"angle": "C6-C5-C11", "value_degrees": 120.8}
{"angle": "C5-C6-C7", "value_degrees": 118.7}
{"angle": "C5-C6-C9", "value_degrees": 116.8}
{"angle": "C7-C6-C9", "value_degrees": 83.1}
{"angle": "C6-C7-O8", "value_degrees": 90.7}
{"angle": "C7-O8-C9", "value_degrees": 91.7}
{"angle": "O8-C9-O10", "value_degrees": 127.8}

**NC(=O)[C@@H]1COC1=O**

{"bond": "N1-C2", "length_angstrom": 1.353}
{"bond": "C2=O3", "length_angstrom": 1.213}
{"bond": "C2-C4", "length_angstrom": 1.516}
{"bond": "C4-C5", "length_angstrom": 1.525}
{"bond": "C5-O6", "length_angstrom": 1.474}
{"bond": "O6-C7", "length_angstrom": 1.358}
{"bond": "C7=O8", "length_angstrom": 1.190}
{"bond": "C7-C4", "length_angstrom": 1.521}
{"bond": "N1-H9", "length_angstrom": 1.006}
{"bond": "N1-H10", "length_angstrom": 1.004}
{"bond": "C4-H11", "length_angstrom": 1.088}
{"bond": "C5-H12", "length_angstrom": 1.084}
{"bond": "C5-H13", "length_angstrom": 1.084}

{"angle": "N1-C2-O3", "value_degrees": 124.7}
{"angle": "N1-C2-C4", "value_degrees": 113.8}
{"angle": "O3-C2-C4", "value_degrees": 121.5}
{"angle": "C2-C4-C5", "value_degrees": 117.4}
{"angle": "C2-C4-C7", "value_degrees": 116.2}
{"angle": "C5-C4-C7", "value_degrees": 83.8}
{"angle": "C4-C5-O6", "value_degrees": 89.9}
{"angle": "C5-O6-C7", "value_degrees": 91.7}
{"angle": "O6-C7-O8", "value_degrees": 128.8}
{"angle": "O6-C7-C4", "value_degrees": 94.6}
{"angle": "O8-C7-C4", "value_degrees": 136.5}

**O=C1OC[C@@H]1C1CCC1**

{"bond": "O1=C2", "length_angstrom": 1.188}
{"bond": "C2-O3", "length_angstrom": 1.369}
{"bond": "O3-C4", "length_angstrom": 1.464}
{"bond": "C4-C5", "length_angstrom": 1.533}
{"bond": "C5-C6", "length_angstrom": 1.511}
{"bond": "C6-C7", "length_angstrom": 1.548}
{"bond": "C7-C8", "length_angstrom": 1.545}
{"bond": "C8-C9", "length_angstrom": 1.545}
{"bond": "C5-C2", "length_angstrom": 1.524}
{"bond": "C9-C6", "length_angstrom": 1.546}
{"bond": "C4-H10", "length_angstrom": 1.086}
{"bond": "C4-H11", "length_angstrom": 1.087}
{"bond": "C5-H12", "length_angstrom": 1.090}
{"bond": "C6-H13", "length_angstrom": 1.092}
{"bond": "C7-H14", "length_angstrom": 1.091}
{"bond": "C7-H15", "length_angstrom": 1.088}
{"bond": "C8-H16", "length_angstrom": 1.089}
{"bond": "C8-H17", "length_angstrom": 1.086}
{"bond": "C9-H18", "length_angstrom": 1.087}
{"bond": "C9-H19", "length_angstrom": 1.089}

{"angle": "O1-C2-O3", "value_degrees": 127.5}
{"angle": "O1-C2-C5", "value_degrees": 137.9}
{"angle": "O3-C2-C5", "value_degrees": 94.6}
{"angle": "C2-O3-C4", "value_degrees": 91.6}
{"angle": "O3-C4-C5", "value_degrees": 90.5}
{"angle": "C4-C5-C6", "value_degrees": 117.8}
{"angle": "C4-C5-C2", "value_degrees": 83.3}
{"angle": "C6-C5-C2", "value_degrees": 115.7}
{"angle": "C5-C6-C7", "value_degrees": 119.3}
{"angle": "C5-C6-C9", "value_degrees": 118.5}
{"angle": "C7-C6-C9", "value_degrees": 88.3}
{"angle": "C6-C7-C8", "value_degrees": 88.0}
{"angle": "C7-C8-C9", "value_degrees": 88.4}
{"angle": "C8-C9-C6", "value_degrees": 88.1}

**O=C1OC[C@@H]1[C@H]1CO1**

{"bond": "O1=C2", "length_angstrom": 1.187}
{"bond": "C2-O3", "length_angstrom": 1.363}
{"bond": "O3-C4", "length_angstrom": 1.464}
{"bond": "C4-C5", "length_angstrom": 1.534}
{"bond": "C5-C6", "length_angstrom": 1.496}
{"bond": "C6-C7", "length_angstrom": 1.462}
{"bond": "C7-O8", "length_angstrom": 1.435}
{"bond": "C5-C2", "length_angstrom": 1.527}
{"bond": "O8-C6", "length_angstrom": 1.425}
{"bond": "C4-H9", "length_angstrom": 1.086}
{"bond": "C4-H10", "length_angstrom": 1.085}
{"bond": "C5-H11", "length_angstrom": 1.089}
{"bond": "C6-H12", "length_angstrom": 1.085}
{"bond": "C7-H13", "length_angstrom": 1.081}
{"bond": "C7-H14", "length_angstrom": 1.081}

{"angle": "O1-C2-O3", "value_degrees": 128.1}
{"angle": "O1-C2-C5", "value_degrees": 137.3}
{"angle": "O3-C2-C5", "value_degrees": 94.5}
{"angle": "C2-O3-C4", "value_degrees": 91.9}
{"angle": "O3-C4-C5", "value_degrees": 90.3}
{"angle": "C4-C5-C6", "value_degrees": 117.2}
{"angle": "C4-C5-C2", "value_degrees": 83.2}
{"angle": "C6-C5-C2", "value_degrees": 116.6}
{"angle": "C5-C6-C7", "value_degrees": 121.9}
{"angle": "C5-C6-O8", "value_degrees": 115.0}
{"angle": "C7-C6-O8", "value_degrees": 59.6}
{"angle": "C6-C7-O8", "value_degrees": 58.9}
{"angle": "C7-O8-C6", "value_degrees": 61.5}

**O=C1OC[C@@H]1F**

{"bond": "O1=C2", "length_angstrom": 1.183}
{"bond": "C2-O3", "length_angstrom": 1.371}
{"bond": "O3-C4", "length_angstrom": 1.464}
{"bond": "C4-C5", "length_angstrom": 1.525}
{"bond": "C5-F6", "length_angstrom": 1.362}
{"bond": "C5-C2", "length_angstrom": 1.534}
{"bond": "C4-H7", "length_angstrom": 1.085}
{"bond": "C4-H8", "length_angstrom": 1.085}
{"bond": "C5-H9", "length_angstrom": 1.087}

{"angle": "O1-C2-O3", "value_degrees": 128.7}
{"angle": "O1-C2-C5", "value_degrees": 138.1}
{"angle": "O3-C2-C5", "value_degrees": 93.2}
{"angle": "C2-O3-C4", "value_degrees": 92.3}
{"angle": "O3-C4-C5", "value_degrees": 90.0}
{"angle": "C4-C5-F6", "value_degrees": 116.4}
{"angle": "C4-C5-C2", "value_degrees": 84.0}
{"angle": "F6-C5-C2", "value_degrees": 115.6}

**O=C1OC[C@@H]1O**

{"bond": "O1=C2", "length_angstrom": 1.186}
{"bond": "C2-O3", "length_angstrom": 1.367}
{"bond": "O3-C4", "length_angstrom": 1.467}
{"bond": "C4-C5", "length_angstrom": 1.525}
{"bond": "C5-O6", "length_angstrom": 1.398}
{"bond": "C5-C2", "length_angstrom": 1.532}
{"bond": "C4-H7", "length_angstrom": 1.084}
{"bond": "C4-H8", "length_angstrom": 1.085}
{"bond": "C5-H9", "length_angstrom": 1.091}
{"bond": "O6-H10", "length_angstrom": 0.960}

{"angle": "O1-C2-O3", "value_degrees": 128.6}
{"angle": "O1-C2-C5", "value_degrees": 137.5}
{"angle": "O3-C2-C5", "value_degrees": 93.9}
{"angle": "C2-O3-C4", "value_degrees": 91.8}
{"angle": "O3-C4-C5", "value_degrees": 90.4}
{"angle": "C4-C5-O6", "value_degrees": 114.0}
{"angle": "C4-C5-C2", "value_degrees": 83.5}
{"angle": "O6-C5-C2", "value_degrees": 116.8}